## Conformers, calculated (gas phase, atoms numbered as in the SMILES, hydrogens last, ±0.1 kcal/mol)

### O=Cc1ccc(OS(=O)(=O)O)o1

conformer	shape	energy above the lowest (kcal/mol)
1	O1-C2-C3-C4 -1°; C5-C6-O7-S8 70°; C6-O7-S8-O9 -50°; O7-S8-O11-H16 80°	0.00
2	O1-C2-C3-C4 -1°; C5-C6-O7-S8 -121°; C6-O7-S8-O9 167°; O7-S8-O11-H16 78°	0.13
3	O1-C2-C3-C4 0°; C5-C6-O7-S8 -2°; C6-O7-S8-O9 -69°; O7-S8-O11-H16 87°	1.91

### O=C(Cc1ccccc1)OCc1ccccc1

conformer	shape	energy above the lowest (kcal/mol)
1	O1-C2-C3-C4 100°; C2-C3-C4-C5 113°; O1-C2-O10-C11 -12°; C2-O10-C11-C12 -74°; O10-C11-C12-C13 131°	0.00
2	O1-C2-C3-C4 -100°; C2-C3-C4-C5 62°; O1-C2-O10-C11 16°; C2-O10-C11-C12 74°; O10-C11-C12-C13 -112°	0.06
3	O1-C2-C3-C4 -91°; C2-C3-C4-C5 -85°; O1-C2-O10-C11 12°; C2-O10-C11-C12 90°; O10-C11-C12-C13 -80°	0.37
4	O1-C2-C3-C4 102°; C2-C3-C4-C5 96°; O1-C2-O10-C11 -1°; C2-O10-C11-C12 89°; O10-C11-C12-C13 86°	0.80
5	O1-C2-C3-C4 101°; C2-C3-C4-C5 93°; O1-C2-O10-C11 -4°; C2-O10-C11-C12 -173°; O10-C11-C12-C13 73°	1.00